Geometry (computed, gas phase, Å, at the energy minimum):

26
C10H12O3S
C 2.6501 -1.8060 1.2222
H -2.1234 -2.3772 -1.8594
H 1.2476 -1.8469 2.8470
O -2.1289 0.8270 0.6091
H 2.1764 -0.1455 -1.6961
O -1.0409 2.6906 -0.0040
H -0.4133 -0.4377 1.7019
H -1.9203 3.1469 1.8209
H 3.8334 -1.5784 -0.5554
C 1.4558 -1.4767 1.8532
H 0.3247 1.3937 -1.4363
H -0.6493 -2.2449 -0.8581
H -2.9958 3.2523 0.4162
H 3.3742 -2.4320 1.7239
C 0.7810 -0.1789 -0.0682
H -1.7131 4.4758 0.6450
C -1.5551 -1.7399 -1.1863
C -0.2031 0.6587 -0.8299
C 1.9825 -0.5122 -0.6983
O -0.0338 -0.7498 -3.0885
C 2.9090 -1.3248 -0.0564
C 0.5199 -0.6736 1.2109
C -1.2317 1.3689 0.0093
C -1.9876 3.4363 0.7759
H -2.1655 -1.4189 -0.3451
S -1.0928 -0.3068 -2.1536
SMILES: COC(=O)[C@@H](c1ccccc1)[S@](C)=O

18
C7H8FNO
H -2.4873 0.8619 -0.9591
H -0.3842 2.4414 1.6633
H -1.2746 0.1273 1.1089
O -1.7938 2.6953 -0.5078
H 0.2449 -3.2020 -1.6494
H -0.4002 -1.9791 0.4850
C -0.7250 0.7304 0.3795
H 0.8054 2.2592 0.3920
C -1.7569 1.4934 -0.4251
C 0.2005 1.7080 1.1108
H 1.6825 -2.9126 -0.6556
C 0.8876 -2.4293 -1.2252
C 1.0797 0.9950 2.0346
C 0.0316 -0.1933 -0.5312
C 0.1059 -1.5093 -0.3516
H 0.5626 0.2612 -1.3601
F 1.4725 -1.7454 -2.2728
N 1.7489 0.3976 2.7639
SMILES: N#CC[C@@H](C=O)/C=C/CF